# Computed reaction energies (gas phase, 298.15 K, from a machine-learned potential, ±0.03 eV)

reaction                                                                                                                     type                                                 heat of reaction (eV)  ΔG (eV)  log10 K
C#Cc1cccc(C(=O)OCC=C)c1 + bromine (BrBr) → C#Cc1cccc(C(=O)OCC(Br)CBr)c1                                                      addition of bromine to the C=C bond                  -1.281                 -0.746   12.6
C#Cc1cccc(C(=O)OCC=C)c1 + hydrogen bromide (Br) → C#Cc1cccc(C(=O)OCCCBr)c1                                                   addition of hydrogen bromide to the C=C bond         -0.806                 -0.307   5.2
C#Cc1cccc(C(=O)OCC=C)c1 + water (O) → C#Cc1cccc(C(=O)O)c1 + allyl alcohol (C=CCO)                                            hydrolysis of the C(=O)-O bond                       0.175                  0.099    -1.7
C#Cc1cccc(C(=O)OCC=C)c1 + hydrogen ([H][H]) → C#Cc1cccc(C(=O)OCCC)c1                                                         hydrogenation of the C=C bond                        -1.382                 -1.015   17.2
CSCS(=O)(=O)NCC(N)=O + hydrogen peroxide (OO) → CS(=O)CS(=O)(=O)NCC(N)=O + water (O)                                         oxidation of the sulfur atom with hydrogen peroxide  -2.225                 -2.129   36.0
CSCS(=O)(=O)NCC(N)=O + methane (C) → CCNS(=O)(=O)CSC + formamide (NC=O)                                                      exchange of groups with methane                      0.365                  0.229    -3.9
CSCS(=O)(=O)NCC(N)=O + chlorine (ClCl) → CSCS(=O)(=O)NC(Cl)C(N)=O + hydrogen chloride (Cl)                                   chlorination of a saturated carbon                   -1.134                 -1.100   18.6
CSCS(=O)(=O)NCC(N)=O + methane (C) → acetamide (CC(N)=O) + CNS(=O)(=O)CSC                                                    exchange of groups with methane                      0.196                  0.014    -0.2
COCC([SiH3])C#N + water (O) → COCC([SiH3])C(N)=O                                                                             addition of water to the C≡N bond                    -0.842                 -0.331   5.6
COCC([SiH3])C#N + chlorine (ClCl) → COCC([SiH3])(Cl)C#N + hydrogen chloride (Cl)                                             chlorination of a saturated carbon                   -1.015                 -0.986   16.7
COCC([SiH3])C#N + methane (C) → acetonitrile (CC#N) + COCC[SiH3]                                                             exchange of groups with methane                      0.074                  0.022    -0.4
COCC([SiH3])C#N + chlorine (ClCl) → N#CC([SiH3])COCCl + hydrogen chloride (Cl)                                               chlorination of a saturated carbon                   -1.358                 -1.321   22.3
CC(C)(C)c1nc2ccc(C(=O)O)cc2[nH]1 + chlorine (ClCl) → CC(C)(C)c1nc2c(Cl)cc(C(=O)O)cc2[nH]1 + hydrogen chloride (Cl)           chlorination of the aromatic ring                    -1.213                 -1.184   20.0
CC(C)(C)c1nc2ccc(C(=O)O)cc2[nH]1 + nitric acid (O[N+](=O)[O-]) → CC(C)(C)c1nc2ccc(C(=O)O)c([N+](=O)[O-])c2[nH]1 + water (O)  nitration of the aromatic ring with nitric acid      -1.073                 -0.985   16.6
CC(C)(C)c1nc2ccc(C(=O)O)cc2[nH]1 + methylamine (CN) → CNC(=O)c1ccc2nc(C(C)(C)C)[nH]c2c1 + water (O)                          condensation of the acid with methylamine            -0.242                 -0.204   3.5
CC(C)(C)c1nc2ccc(C(=O)O)cc2[nH]1 + methanol (CO) → COC(=O)c1ccc2nc(C(C)(C)C)[nH]c2c1 + water (O)                             esterification with methanol                         -0.213                 -0.151   2.6
CNS(=O)(=O)CC(=O)O + chlorine (ClCl) → CNS(=O)(=O)C(Cl)C(=O)O + hydrogen chloride (Cl)                                       chlorination of a saturated carbon                   -0.906                 -0.875   14.8
CNS(=O)(=O)CC(=O)O → CNS(C)(=O)=O + carbon dioxide (O=C=O)                                                                   loss of carbon dioxide                               -0.406                 -0.879   14.9
CNS(=O)(=O)CC(=O)O + methane (C) → CCS(=O)(=O)NC + formic acid (O=CO)                                                        exchange of groups with methane                      0.263                  0.163    -2.8
CNS(=O)(=O)CC(=O)O + methylamine (CN) → CNC(=O)CS(=O)(=O)NC + water (O)                                                      condensation of the acid with methylamine            -0.425                 -0.394   6.7
C#CC1CCCC1C(F)(F)F + hydrogen ([H][H]) → C=CC1CCCC1C(F)(F)F                                                                  hydrogenation of the C#C bond to C=C                 -1.759                 -1.367   23.1
C#CC1CCCC1C(F)(F)F + methane (C) → C#CC1CCCC1C + fluoroform (FC(F)F)                                                         exchange of groups with methane                      0.377                  0.275    -4.6
C#CC1CCCC1C(F)(F)F + chlorine (ClCl) → C#CC1CCCC1(Cl)C(F)(F)F + hydrogen chloride (Cl)                                       chlorination of a saturated carbon                   -1.120                 -1.088   18.4
C#CC1CCCC1C(F)(F)F + methane (C) → acetylene (C#C) + CC1CCCC1C(F)(F)F                                                        exchange of groups with methane                      0.287                  0.269    -4.5
C1CC2SCC2S1 + hydrogen peroxide (OO) → O=S1CCC2SCC21 + water (O)                                                             oxidation of the sulfur atom with hydrogen peroxide  -2.236                 -2.166   36.6
C1CC2SCC2S1 + chlorine (ClCl) → ClC12CSC1CCS2 + hydrogen chloride (Cl)                                                       chlorination of a saturated carbon                   -1.207                 -1.179   19.9
C1CC2SCC2S1 + chlorine (ClCl) → ClC12CCSC1CS2 + hydrogen chloride (Cl)                                                       chlorination of a saturated carbon                   -1.318                 -1.289   21.8
C1CC2SCC2S1 + hydrogen peroxide (OO) → O=S1CC2SCCC21 + water (O)                                                             oxidation of the sulfur atom with hydrogen peroxide  -2.298                 -2.230   37.7
CC(=O)OCOC(=O)NCC(N)=O + chlorine (ClCl) → CC(=O)OCOC(=O)NC(Cl)C(N)=O + hydrogen chloride (Cl)                               chlorination of a saturated carbon                   -1.206                 -1.201   20.3
CC(=O)OCOC(=O)NCC(N)=O + methane (C) → CCNC(=O)OCOC(C)=O + formamide (NC=O)                                                  exchange of groups with methane                      0.426                  0.261    -4.4
CC(=O)OCOC(=O)NCC(N)=O + water (O) → CC(=O)OCOC(=O)O + NCC(N)=O                                                              hydrolysis of the C(=O)-N bond                       0.405                  0.296    -5.0
CC(=O)OCOC(=O)NCC(N)=O + water (O) → CC(=O)OCOC(=O)NCC(=O)O + ammonia (N)                                                    hydrolysis of the C(=O)-N bond                       0.126                  0.156    -2.6